Heats of reaction (calculated, gas phase, 298.15 K, ±0.9 kcal/mol)

reaction: type, heat of reaction (kcal/mol)
- C=CCc1ccc(-c2ccc(OC)cc2)s1 + Cl (hydrogen chloride) → COc1ccc(-c2ccc(CC(C)Cl)s2)cc1: addition of hydrogen chloride to the C=C bond, -18.5
- C=CCc1ccc(-c2ccc(OC)cc2)s1 + O (water) → COc1ccc(-c2ccc(CCCO)s2)cc1: addition of water to the C=C bond, -9.5
- C=CCc1ccc(-c2ccc(OC)cc2)s1 + Br (hydrogen bromide) → COc1ccc(-c2ccc(CC(C)Br)s2)cc1: addition of hydrogen bromide to the C=C bond, -20.3
- C=CCc1ccc(-c2ccc(OC)cc2)s1 + C (methane) → C=C (ethylene) + CCc1ccc(-c2ccc(OC)cc2)s1: exchange of groups with methane, 4.8
- C=CCc1ccc(-c2ccc(OC)cc2)s1 + Cl (hydrogen chloride) → COc1ccc(-c2ccc(CCCCl)s2)cc1: addition of hydrogen chloride to the C=C bond, -16.4
- C=CCc1ccc(-c2ccc(OC)cc2)s1 + C (methane) → C=CC (propene) + COc1ccc(-c2ccc(C)s2)cc1: exchange of groups with methane, 2.2
- C=CCc1ccc(-c2ccc(OC)cc2)s1 + Br (hydrogen bromide) → COc1ccc(-c2ccc(CCCBr)s2)cc1: addition of hydrogen bromide to the C=C bond, -18.7
- C=CCc1ccc(-c2ccc(OC)cc2)s1 + ClCl (chlorine) → C=CCc1ccc(-c2ccc(OCCl)cc2)s1 + Cl (hydrogen chloride): chlorination of a saturated carbon, -30.1